## Conformers of Cc1ccc([C@H]2CC[C@@H](C#N)C2)cc1 (calculated, gas phase, atoms numbered as in the SMILES, hydrogens last, ±0.004 eV)

| conformer | shape | relative energy (eV) |
| --- | --- | --- |
| 1 | C4-C5-C6-C7 -65° | 0.000 |
| 2 | C4-C5-C6-C7 116° | 0.001 |
| 3 | C4-C5-C6-C7 -59° | 0.018 |
| 4 | C4-C5-C6-C7 121° | 0.018 |
| 5 | C4-C5-C6-C7 -12° | 0.051 |